Calculated reaction energies (isolated molecules, 298.15 K, ±0.02 to 0.05 eV)

| reaction | type | reaction enthalpy (eV) | ΔG (eV) |
| --- | --- | --- | --- |
| CS(=O)(=O)C(Cc1ccccc1)c1ccccc1 + O[N+](=O)[O-] ⇌ CS(=O)(=O)C(Cc1ccccc1)c1ccccc1[N+](=O)[O-] + O | nitration of the aromatic ring with nitric acid | -1.199 | -1.110 |
| CS(=O)(=O)C(Cc1ccccc1)c1ccccc1 + ClCl ⇌ CS(=O)(=O)C(c1ccccc1)C(Cl)c1ccccc1 + Cl | chlorination of a saturated carbon | -1.104 | -1.053 |
| NCC#CCBr + C ⇌ C#CCBr + CCN | exchange of groups with methane | 0.263 | 0.216 |
| NCC#CCBr + ClCl ⇌ NC(Cl)C#CCBr + Cl | chlorination of a saturated carbon | -1.330 | -1.290 |
| [N-]=[N+]=CC(=O)CCCO + O ⇌ [N-]=[N+]=CC(O)(O)CCCO | hydration of the carbonyl group | 0.087 | 0.604 |
| [N-]=[N+]=CC(=O)CCCO + ClCl ⇌ [N-]=[N+]=CC(=O)CCC(O)Cl + Cl | chlorination of a saturated carbon | -1.450 | -1.428 |
| C1=C(Oc2ccccc2)CC1 + BrBr ⇌ BrC1CCC1(Br)Oc1ccccc1 | addition of bromine to the C=C bond | -1.361 | -0.816 |
| C1=C(Oc2ccccc2)CC1 + O[N+](=O)[O-] ⇌ O=[N+]([O-])c1ccccc1OC1=CCC1 + O | nitration of the aromatic ring with nitric acid | -1.110 | -1.037 |
| ClN1CCOC(C2CC2)C1 + [H][H] ⇌ CC(C)C1CN(Cl)CCO1 | opening of the three-membered ring with hydrogen | -1.692 | -1.349 |
| ClN1CCOC(C2CC2)C1 + ClCl ⇌ ClN1CCOC(C2(Cl)CC2)C1 + Cl | chlorination of a saturated carbon | -1.335 | -1.297 |